Bond dissociation enthalpy by substituent, calculated (isolated molecules, 298.15 K, from a machine-learned potential, ±0.5 kcal/mol):

substituent,molecule,product,bond dissociation enthalpy (kcal/mol)
4-cyanophenyl,COCCC(O)(OC)c1ccc(C#N)cc1,[CH2]COC + CO[C](O)c1ccc(C#N)cc1,82.2
4-chlorophenyl,COCCC(O)(OC)c1ccc(Cl)cc1,[CH2]COC + CO[C](O)c1ccc(Cl)cc1,82.5
4-fluorophenyl,COCCC(O)(OC)c1ccc(F)cc1,[CH2]COC + CO[C](O)c1ccc(F)cc1,84.6
4-methoxyphenyl,COCCC(O)(OC)c1ccc(OC)cc1,[CH2]COC + CO[C](O)c1ccc(OC)cc1,84.7
cyano,COCCC(O)(C#N)OC,[CH2]COC + CO[C](O)C#N,86.0
chloromethyl,COCCC(O)(CCl)OC,[CH2]COC + CO[C](O)CCl,88.5
2-oxopropyl,COCCC(O)(CC(C)=O)OC,[CH2]COC + CO[C](O)CC(C)=O,88.7
dimethylamino,COCCC(O)(OC)N(C)C,[CH2]COC + CO[C](O)N(C)C,89.9
acetamido,COCCC(O)(NC(C)=O)OC,[CH2]COC + CO[C](O)NC(C)=O,90.8
H,COCCC(O)OC,[CH2]COC + CO[CH]O,92.4

substituent,molecule,product,bond dissociation enthalpy (kcal/mol)
dimethylamino,CC(C)c1cc(N(C)C)ccn1,CC(C)c1cc(N(C)C)[c]cn1 + [H],112.3
acetyl,CC(=O)c1ccnc(C(C)C)c1,CC(=O)c1[c]cnc(C(C)C)c1 + [H],112.8
isopropyl,CC(C)c1ccnc(C(C)C)c1,CC(C)c1[c]cnc(C(C)C)c1 + [H],112.9
cyclopropyl,CC(C)c1cc(C2CC2)ccn1,CC(C)c1cc(C2CC2)[c]cn1 + [H],113.0
aminomethyl,CC(C)c1cc(CN)ccn1,CC(C)c1cc(CN)[c]cn1 + [H],113.4
phenyl,CC(C)c1cc(-c2ccccc2)ccn1,CC(C)c1cc(-c2ccccc2)[c]cn1 + [H],113.4
ethyl,CCc1ccnc(C(C)C)c1,CCc1[c]cnc(C(C)C)c1 + [H],113.4
H,2-isopropylpyridine (CC(C)c1ccccn1),CC(C)c1cc[c]cn1 + [H],113.5
mercapto,CC(C)c1cc(S)ccn1,CC(C)c1cc(S)[c]cn1 + [H],113.7
acetoxy,CC(=O)Oc1ccnc(C(C)C)c1,CC(=O)Oc1[c]cnc(C(C)C)c1 + [H],114.2
trifluoromethyl,CC(C)c1cc(C(F)(F)F)ccn1,CC(C)c1cc(C(F)(F)F)[c]cn1 + [H],115.1
fluoro,CC(C)c1cc(F)ccn1,CC(C)c1cc(F)[c]cn1 + [H],116.1

substituent,molecule,product,bond dissociation enthalpy (kcal/mol)
tert-butyl,CC(C)(C)CNC(=O)OCC(C)(C)C,CC(C)(C)CN[C]=O + CC(C)(C)C[O],98.6
H,COC(=O)NCC(C)(C)C,C[O] + CC(C)(C)CN[C]=O,99.3
acetyl,CC(=O)COC(=O)NCC(C)(C)C,CC(=O)C[O] + CC(C)(C)CN[C]=O,99.4
ethynyl,C#CCOC(=O)NCC(C)(C)C,C#CC[O] + CC(C)(C)CN[C]=O,99.5
vinyl,C=CCOC(=O)NCC(C)(C)C,C=CC[O] + CC(C)(C)CN[C]=O,99.5
hydroxy,CC(C)(C)CNC(=O)OCO,CC(C)(C)CN[C]=O + [O]CO,99.5
dimethylamino,CN(C)COC(=O)NCC(C)(C)C,CN(C)C[O] + CC(C)(C)CN[C]=O,99.5
formyl,CC(C)(C)CNC(=O)OCC=O,CC(C)(C)CN[C]=O + [O]CC=O,100.1
hydroxymethyl,CC(C)(C)CNC(=O)OCCO,CC(C)(C)CN[C]=O + [O]CCO,100.3
amino,CC(C)(C)CNC(=O)OCN,CC(C)(C)CN[C]=O + NC[O],100.5
carboxy,CC(C)(C)CNC(=O)OCC(=O)O,CC(C)(C)CN[C]=O + [O]CC(=O)O,101.3
methoxycarbonyl,COC(=O)COC(=O)NCC(C)(C)C,COC(=O)C[O] + CC(C)(C)CN[C]=O,101.3